Calculated bonds broken and formed (isolated molecules, 298.15 K, bond dissociation enthalpies in kJ/mol, from a machine-learned potential, ±2 kJ/mol)

N=CCC1CC1 + ClCl → ClC1CC1 + N=CCCl
Broken: C-C in N=CCC1CC1 367.9, Cl-Cl in ClCl 242.0
Formed: C-Cl in ClC1CC1 383.8, C-Cl in N=CCCl 304.6
ΔH = 609.9 - 688.4 = -78.5 kJ/mol

CCc1ccc(C#N)s1 + OO → N#Cc1ccc(CCO)s1 + O
Broken: C-H in CCc1ccc(C#N)s1 426.0, O-O in OO 209.5
Formed: C-O in N#Cc1ccc(CCO)s1 398.2, H-O in O 496.4
ΔH = 635.5 - 894.6 = -259.1 kJ/mol

[N-]=[N+]=Cc1cccs1 + OO → [N-]=[N+]=CO + Oc1cccs1
Broken: C-C in [N-]=[N+]=Cc1cccs1 447.5, O-O in OO 209.5
Formed: C-O in [N-]=[N+]=CO 353.4, C-O in Oc1cccs1 462.6
ΔH = 657.0 - 816.0 = -159.0 kJ/mol

NCCC1CC1 + Br → NBr + CCC1CC1
Broken: N-C in NCCC1CC1 358.1, Br-H in Br 364.7
Formed: N-Br in NBr 217.8, C-H in CCC1CC1 424.2
ΔH = 722.8 - 642.0 = 80.8 kJ/mol